# Geometry and vibrations of O=S(=O)(N[C@H]1CCCCS1)c1ccccc1, C11H15NO2S2, calculated (isolated molecules, Å, at the energy minimum)

Harmonic vibrations (cm^-1): 29, 42, 51, 96, 125, 162, 192, 198, 238, 272, 314, 338, 349, 371, 392, 407, 439, 450, 486, 521, 575, 594, 622, 665, 686, 702, 723, 749, 769, 807, 833, 862, 894, 906, 949, 955, 980, 997, 1011, 1014, 1017, 1046, 1062, 1097, 1099, 1119, 1125, 1156, 1176, 1185, 1192, 1200, 1271, 1275, 1297, 1324, 1328, 1344, 1346, 1373, 1381, 1393, 1407, 1420, 1469, 1481, 1484, 1491, 1499, 1518, 1634, 1639, 3030, 3040, 3048, 3052, 3062, 3077, 3088, 3097, 3112, 3187, 3196, 3204, 3211, 3216, 3546
Zero-point energy: 662.6 kJ/mol
Entropy at 298.15 K (vibrations below 60 cm^-1 counted as 60): 505.9 J/(mol K)
Rotational constants (GHz): 0.673, 0.345, 0.279

31
O=S(=O)(N[C@H]1CCCCS1)c1ccccc1 C11H15NO2S2
O 0.434 -2.901 1.884
H -2.081 1.258 1.729
H -0.581 3.665 0.593
H -1.992 2.901 -0.131
O 2.393 -1.523 1.190
N 0.188 -0.469 1.809
H -2.343 -2.401 -2.290
S 0.985 -1.774 1.202
H 1.725 0.752 -0.073
C 1.093 1.433 0.499
H -0.744 -1.972 -4.127
H -2.157 2.908 2.350
C 0.924 -1.656 -2.818
C -1.524 2.190 1.829
C -1.310 -2.175 -2.066
H -0.254 -0.737 2.680
H 0.065 2.123 -1.247
H 1.824 0.739 2.396
C 1.361 -1.605 -1.498
H -1.568 -2.321 0.067
C -0.407 -1.935 -3.101
C -0.884 -2.130 -0.747
H 2.393 -1.397 -1.253
C -1.098 2.712 0.466
H 1.662 2.354 0.637
H -0.736 0.793 -0.436
C 0.867 0.836 1.882
S -0.117 1.921 2.937
C -0.193 1.725 -0.265
C 0.450 -1.837 -0.477
H 1.624 -1.479 -3.622